## Conformers (calculated, gas phase, atoms numbered as in the SMILES, hydrogens last, ±0.4 kJ/mol)

### CC(=O)ON1CCN(CN)CC1

conformer,shape,ΔE (kJ/mol)
1,C1-C2-O4-N5 -178°; C2-O4-N5-C6 -86°; C7-N8-C9-N10 -170°; N8-C9-N10-H22 48°; O4 on N5 equatorial; C9 on N8 equatorial,0.00
2,C1-C2-O4-N5 177°; C2-O4-N5-C6 -158°; C7-N8-C9-N10 -66°; N8-C9-N10-H22 -71°; O4 on N5 equatorial; C9 on N8 equatorial,0.89
3,C1-C2-O4-N5 -177°; C2-O4-N5-C6 158°; C7-N8-C9-N10 -61°; N8-C9-N10-H22 -88°; O4 on N5 equatorial; C9 on N8 equatorial,5.07
4,C1-C2-O4-N5 0°; C2-O4-N5-C6 -125°; C7-N8-C9-N10 -69°; N8-C9-N10-H22 72°; O4 on N5 equatorial; C9 on N8 equatorial,6.51
5,C1-C2-O4-N5 179°; C2-O4-N5-C6 -63°; C7-N8-C9-N10 168°; N8-C9-N10-H22 71°; O4 on N5 equatorial; C9 on N8 equatorial,13.63

### CC(=O)ON1CCN(CO)CC1

conformer,shape,ΔE (kJ/mol)
1,C1-C2-O4-N5 175°; C2-O4-N5-C6 87°; C7-N8-C9-O10 -67°; N8-C9-O10-H22 75°; O4 on N5 equatorial; C9 on N8 equatorial,0.00
2,C1-C2-O4-N5 -180°; C2-O4-N5-C6 121°; C7-N8-C9-O10 68°; N8-C9-O10-H22 54°; O4 on N5 equatorial; C9 on N8 equatorial,3.34
3,C1-C2-O4-N5 0°; C2-O4-N5-C6 -123°; C7-N8-C9-O10 -169°; N8-C9-O10-H22 55°; O4 on N5 equatorial; C9 on N8 equatorial,6.52
4,C1-C2-O4-N5 0°; C2-O4-N5-C6 123°; C7-N8-C9-O10 -60°; N8-C9-O10-H22 -79°; O4 on N5 equatorial; C9 on N8 equatorial,6.92
5,C1-C2-O4-N5 0°; C2-O4-N5-C6 122°; C7-N8-C9-O10 -64°; N8-C9-O10-H22 178°; O4 on N5 equatorial; C9 on N8 equatorial,9.33

### CC(=O)ON1CCN(N(C)C)CC1

conformer,shape,ΔE (kJ/mol)
1,C1-C2-O4-N5 180°; C2-O4-N5-C6 120°; C7-N8-N9-C10 83°; O4 on N5 equatorial; N9 on N8 equatorial,0.00
2,C1-C2-O4-N5 0°; C2-O4-N5-C6 -123°; C7-N8-N9-C10 -83°; O4 on N5 equatorial; N9 on N8 equatorial,3.19
3,C1-C2-O4-N5 0°; C2-O4-N5-C6 -121°; C7-N8-N9-C10 -83°; O4 on N5 axial; N9 on N8 equatorial,6.11
4,C1-C2-O4-N5 179°; C2-O4-N5-C6 -123°; C7-N8-N9-C10 -82°; O4 on N5 axial; N9 on N8 equatorial,6.12
5,C1-C2-O4-N5 -180°; C2-O4-N5-C6 63°; C7-N8-N9-C10 83°; O4 on N5 equatorial; N9 on N8 equatorial,10.61

### CC(=O)ON1CCN(S(C)(=O)=O)CC1

conformer,shape,ΔE (kJ/mol)
1,C1-C2-O4-N5 178°; C2-O4-N5-C6 -157°; C7-N8-S9-C10 71°; O4 on N5 equatorial; S9 on N8 equatorial,0.00
2,C1-C2-O4-N5 -178°; C2-O4-N5-C6 -86°; C7-N8-S9-C10 108°; O4 on N5 equatorial; S9 on N8 axial,5.14
3,C1-C2-O4-N5 177°; C2-O4-N5-C6 -157°; C7-N8-S9-C10 -141°; O4 on N5 equatorial; S9 on N8 equatorial,7.60
4,C1-C2-O4-N5 1°; C2-O4-N5-C6 -119°; C7-N8-S9-C10 71°; O4 on N5 equatorial; S9 on N8 equatorial,10.15

### CC(=O)ON1CCNCC1

conformer,shape,ΔE (kJ/mol)
1,C1-C2-O4-N5 -174°; C2-O4-N5-C6 157°; O4 on N5 equatorial,0.00
2,C1-C2-O4-N5 180°; C2-O4-N5-C6 121°; O4 on N5 equatorial,1.61
3,C1-C2-O4-N5 180°; C2-O4-N5-C6 123°; O4 on N5 equatorial,3.21
4,C1-C2-O4-N5 0°; C2-O4-N5-C6 122°; O4 on N5 equatorial,4.67
5,C1-C2-O4-N5 0°; C2-O4-N5-C6 122°; O4 on N5 equatorial,5.85

### CC(C)(C)N1CCN(C(=O)O)CC1

conformer,shape,ΔE (kJ/mol)
1,C1-C2-N5-C6 59°; C7-N8-C9-O10 7°; N8-C9-O11-H27 -178°,0.00
2,C1-C2-N5-C6 -62°; C7-N8-C9-O10 8°; N8-C9-O11-H27 -178°,0.07
3,C1-C2-N5-C6 -35°; C7-N8-C9-O10 7°; N8-C9-O11-H27 -178°,21.84
4,C1-C2-N5-C6 -47°; C7-N8-C9-O10 178°; N8-C9-O11-H27 -179°,22.39
5,C1-C2-N5-C6 65°; C7-N8-C9-O10 162°; N8-C9-O11-H27 1°,32.53